Bond lengths and angles, calculated (isolated molecules, atoms numbered as in the SMILES, hydrogens last)

C=C[C@H](C[S@](C)=O)N=O

| bond | length (Å) |
| --- | --- |
| C1=C2 | 1.331 |
| C2-C3 | 1.499 |
| C3-C4 | 1.515 |
| C4-S5 | 1.810 |
| S5-C6 | 1.795 |
| S5=O7 | 1.484 |
| C3-N8 | 1.509 |
| N8=O9 | 1.205 |
| C1-H10 | 1.081 |
| C1-H11 | 1.080 |
| C2-H12 | 1.085 |
| C3-H13 | 1.092 |
| C4-H14 | 1.091 |
| C4-H15 | 1.091 |
| C6-H16 | 1.088 |
| C6-H17 | 1.089 |
| C6-H18 | 1.087 |

| angle | value (degrees) |
| --- | --- |
| C1-C2-C3 | 123.3 |
| C2-C3-C4 | 113.5 |
| C2-C3-N8 | 106.3 |
| C4-C3-N8 | 112.8 |
| C3-C4-S5 | 108.2 |
| C4-S5-C6 | 95.7 |
| C4-S5-O7 | 105.9 |
| C6-S5-O7 | 106.9 |
| C3-N8-O9 | 114.1 |

C=C[C@H](C[S@@](C)=O)N=O

| bond | length (Å) |
| --- | --- |
| C1=C2 | 1.331 |
| C2-C3 | 1.500 |
| C3-C4 | 1.515 |
| C4-S5 | 1.812 |
| S5-C6 | 1.794 |
| S5=O7 | 1.484 |
| C3-N8 | 1.516 |
| N8=O9 | 1.204 |
| C1-H10 | 1.080 |
| C1-H11 | 1.081 |
| C2-H12 | 1.085 |
| C3-H13 | 1.092 |
| C4-H14 | 1.091 |
| C4-H15 | 1.090 |
| C6-H16 | 1.089 |
| C6-H17 | 1.087 |
| C6-H18 | 1.088 |

| angle | value (degrees) |
| --- | --- |
| C1-C2-C3 | 123.7 |
| C2-C3-C4 | 112.3 |
| C2-C3-N8 | 105.4 |
| C4-C3-N8 | 113.7 |
| C3-C4-S5 | 110.0 |
| C4-S5-C6 | 95.5 |
| C4-S5-O7 | 105.4 |
| C6-S5-O7 | 107.0 |
| C3-N8-O9 | 114.0 |

CC/C(CF)=N/C

| bond | length (Å) |
| --- | --- |
| C1-C2 | 1.517 |
| C2-C3 | 1.503 |
| C3-C4 | 1.510 |
| C4-F5 | 1.383 |
| C3=N6 | 1.272 |
| N6-C7 | 1.456 |
| C1-H8 | 1.088 |
| C1-H9 | 1.087 |
| C1-H10 | 1.089 |
| C2-H11 | 1.093 |
| C2-H12 | 1.093 |
| C4-H13 | 1.091 |
| C4-H14 | 1.091 |
| C7-H15 | 1.093 |
| C7-H16 | 1.093 |
| C7-H17 | 1.086 |

| angle | value (degrees) |
| --- | --- |
| C1-C2-C3 | 113.5 |
| C2-C3-C4 | 117.1 |
| C2-C3-N6 | 120.6 |
| C4-C3-N6 | 122.3 |
| C3-C4-F5 | 111.4 |
| C3-N6-C7 | 118.0 |